**Reaction enthalpies from bond strengths, computed (isolated molecules, 298.15 K, bond dissociation enthalpies in kJ/mol, ±2 kJ/mol)**

O=C(O)C(CCO)C1CO1 + OO -> OCCO + O=C(O)C(O)C1CO1; broken C-C in O=C(O)C(CCO)C1CO1 347.1, O-O in OO 209.5; formed C-O in OCCO 400.5, C-O in O=C(O)C(O)C1CO1 365.9; ΔH 556.6 - 766.4 = -209.8 kJ/mol